Reaction enthalpies from bond strengths (calculated, gas phase, 298.15 K, bond dissociation enthalpies in kJ/mol, from a machine-learned potential, ±2 kJ/mol)

CC1CCC(N)(CN)C1 + hydrogen chloride (Cl) → CC1CCC(N)(Cl)C1 + methylamine (CN)
Broken: C-C in CC1CCC(N)(CN)C1 314.6, Cl-H in hydrogen chloride (Cl) 431.1
Formed: C-Cl in CC1CCC(N)(Cl)C1 345.4, C-H in methylamine (CN) 387.8
ΔH = 745.7 - 733.2 = 12.5 kJ/mol

C=CCSC=CC1CC1 + hydrogen chloride (Cl) → C=CCSC=CC1(Cl)CC1 + hydrogen ([H][H])
Broken: C-H in C=CCSC=CC1CC1 388.0, Cl-H in hydrogen chloride (Cl) 431.1
Formed: C-Cl in C=CCSC=CC1(Cl)CC1 316.2, H-H in hydrogen ([H][H]) 435.4
ΔH = 819.1 - 751.6 = 67.5 kJ/mol